Conformers (computed, isolated molecules, atoms numbered as in the SMILES, hydrogens last, from a machine-learned potential, ±0.4 kJ/mol)

O=C(O)c1ccc(/N=C\[C@]23NCNC[C@@H]2CN3)[nH]1:

| conformer | shape | relative energy (kJ/mol) |
| --- | --- | --- |
| 1 | O1-C2-O3-H19 0°; O1-C2-C4-C5 2°; C6-C7-N8-C9 -154°; N8-C9-C10-N11 -77°; C9 on C10 axial; N17 on C10 equatorial; C16 on C15 equatorial; hydrogen bond N18-H···N11 1.92 Å | 0.0 |
| 2 | O1-C2-O3-H19 0°; O1-C2-C4-C5 -180°; C6-C7-N8-C9 146°; N8-C9-C10-N11 -56°; hydrogen bond N18-H···N17 1.95 Å | 3.7 |
| 3 | O1-C2-O3-H19 0°; O1-C2-C4-C5 0°; C6-C7-N8-C9 14°; N8-C9-C10-N11 -77°; C9 on C10 axial; N17 on C10 equatorial; C16 on C15 equatorial | 8.3 |
| 4 | O1-C2-O3-H19 -180°; O1-C2-C4-C5 -178°; C6-C7-N8-C9 -154°; N8-C9-C10-N11 -76°; C9 on C10 axial; N17 on C10 equatorial; C16 on C15 equatorial; hydrogen bond N18-H···N11 1.91 Å | 8.9 |

O=C(O)c1ccc(OC(=O)c2c[nH]cc2C(F)F)cn1:

| conformer | shape | relative energy (kJ/mol) |
| --- | --- | --- |
| 1 | O1-C2-O3-H21 180°; O1-C2-C4-C5 0°; C6-C7-O8-C9 130°; C7-O8-C9-O10 5°; O8-C9-C11-C12 -174°; hydrogen bond O3-H···N20 1.99 Å | 0.0 |
| 2 | O1-C2-O3-H21 -180°; O1-C2-C4-C5 0°; C6-C7-O8-C9 129°; C7-O8-C9-O10 -1°; O8-C9-C11-C12 5°; hydrogen bond O3-H···N20 1.99 Å | 0.3 |
| 3 | O1-C2-O3-H21 180°; O1-C2-C4-C5 0°; C6-C7-O8-C9 -136°; C7-O8-C9-O10 -3°; O8-C9-C11-C12 178°; hydrogen bond O3-H···N20 1.98 Å | 7.4 |

O=C(O)c1ccc(OC(=O)c2ccncc2)cc1:

| conformer | shape | relative energy (kJ/mol) |
| --- | --- | --- |
| 1 | O1-C2-O3-H19 0°; O1-C2-C4-C5 0°; C6-C7-O8-C9 -123°; C7-O8-C9-O10 1°; O8-C9-C11-C12 -177° | 0.0 |
| 2 | O1-C2-O3-H19 0°; O1-C2-C4-C5 0°; C6-C7-O8-C9 144°; C7-O8-C9-O10 143°; O8-C9-C11-C12 -28° | 25.6 |
| 3 | O1-C2-O3-H19 0°; O1-C2-C4-C5 -180°; C6-C7-O8-C9 144°; C7-O8-C9-O10 142°; O8-C9-C11-C12 -28° | 25.8 |
| 4 | O1-C2-O3-H19 -172°; O1-C2-C4-C5 -159°; C6-C7-O8-C9 -62°; C7-O8-C9-O10 -1°; O8-C9-C11-C12 -5° | 26.3 |

O=C(O)c1ccc(OC(F)(F)F)c(F)c1[C@H](O)c1nsc(S)n1:

| conformer | shape | relative energy (kJ/mol) |
| --- | --- | --- |
| 1 | O1-C2-O3-H24 -1°; O1-C2-C4-C5 155°; C6-C7-O8-C9 -88°; C7-O8-C9-F10 -55°; C13-C15-C16-O17 -112°; hydrogen bond O17-H···O1 1.88 Å | 0.0 |
| 2 | O1-C2-O3-H24 -1°; O1-C2-C4-C5 159°; C6-C7-O8-C9 0°; C7-O8-C9-F10 -61°; C13-C15-C16-O17 -112°; hydrogen bond O17-H···O1 1.88 Å | 2.2 |
| 3 | O1-C2-O3-H24 -1°; O1-C2-C4-C5 163°; C6-C7-O8-C9 5°; C7-O8-C9-F10 -63°; C13-C15-C16-O17 -112°; hydrogen bond O17-H···O1 1.94 Å | 3.3 |
| 4 | O1-C2-O3-H24 -1°; O1-C2-C4-C5 164°; C6-C7-O8-C9 -1°; C7-O8-C9-F10 -60°; C13-C15-C16-O17 57°; hydrogen bond O17-H···N19 2.16 Å | 9.0 |
| 5 | O1-C2-O3-H24 4°; O1-C2-C4-C5 40°; C6-C7-O8-C9 3°; C7-O8-C9-F10 179°; C13-C15-C16-O17 -135°; hydrogen bond O17-H···N23 2.14 Å | 12.6 |

O=C(O)c1ccc(O[C@H]2C[C@H](/C=N\O)CO2)cc1:

| conformer | shape | relative energy (kJ/mol) |
| --- | --- | --- |
| 1 | O1-C2-O3-H19 0°; O1-C2-C4-C5 180°; C6-C7-O8-C9 -172°; C7-O8-C9-C10 175°; C10-C11-C12-N13 178° | 0.0 |
| 2 | O1-C2-O3-H19 0°; O1-C2-C4-C5 -180°; C6-C7-O8-C9 7°; C7-O8-C9-C10 175°; C10-C11-C12-N13 93° | 1.1 |
| 3 | O1-C2-O3-H19 0°; O1-C2-C4-C5 0°; C6-C7-O8-C9 9°; C7-O8-C9-C10 172°; C10-C11-C12-N13 76° | 1.1 |
| 4 | O1-C2-O3-H19 0°; O1-C2-C4-C5 179°; C6-C7-O8-C9 8°; C7-O8-C9-C10 175°; C10-C11-C12-N13 133° | 1.1 |
| 5 | O1-C2-O3-H19 0°; O1-C2-C4-C5 0°; C6-C7-O8-C9 -171°; C7-O8-C9-C10 174°; C10-C11-C12-N13 -63° | 5.1 |

O=C(O)c1ccc(O[C@H]2C[C@@H](/C=N/O)CO2)cc1:

| conformer | shape | relative energy (kJ/mol) |
| --- | --- | --- |
| 1 | O1-C2-O3-H19 0°; O1-C2-C4-C5 0°; C6-C7-O8-C9 -170°; C7-O8-C9-C10 174°; C10-C11-C12-N13 -124° | 0.0 |
| 2 | O1-C2-O3-H19 0°; O1-C2-C4-C5 -180°; C6-C7-O8-C9 -173°; C7-O8-C9-C10 176°; C10-C11-C12-N13 -125° | 0.1 |
| 3 | O1-C2-O3-H19 0°; O1-C2-C4-C5 -1°; C6-C7-O8-C9 -179°; C7-O8-C9-C10 78°; C10-C11-C12-N13 -124° | 10.4 |